Tautomers (computed, gas phase, 298.15 K, ±0.014 eV):

tautomer A	tautomer B	ΔH (A to B) (eV)	ΔG (A to B) (eV)	B at equilibrium (%)
NNc1c[nH]cn1	NNc1cnc[nH]1	0.126	0.113	1